# Conformers of C=C(C)/C=C/C=C\C=C/C(F)F, computed (gas phase, atoms numbered as in the SMILES, hydrogens last, machine-learned potential, ±0.4 kJ/mol)

{"conformer": "1", "shape": "C1-C2-C4-C5 -180°; C4-C5-C6-C7 -180°; C6-C7-C8-C9 180°; C8-C9-C10-F11 122°", "relative_energy_kj_per_mol": 0.00}
{"conformer": "2", "shape": "C1-C2-C4-C5 -179°; C4-C5-C6-C7 -176°; C6-C7-C8-C9 54°; C8-C9-C10-F11 125°", "relative_energy_kj_per_mol": 4.56}
{"conformer": "3", "shape": "C1-C2-C4-C5 33°; C4-C5-C6-C7 -180°; C6-C7-C8-C9 180°; C8-C9-C10-F11 126°", "relative_energy_kj_per_mol": 13.25}